**Calculated deprotonation enthalpies of CCC(=O)C=CC[N+](=O)[O-] (isolated molecules, 298.15 K, machine-learned potential, ±2 kJ/mol)**

ion formed,atom,deprotonation enthalpy (kJ/mol)
CCC(=O)C=C[CH-][N+](=O)[O-],C,1365.7
C[CH-]C(=O)C=CC[N+](=O)[O-],C,1463.2